A relaxed molecule: calculated positions (Å); atoms in the order of the SMILES, hydrogens last

atom x y z
C1 -3.310 -1.080 -0.829
C2 -2.315 -0.195 -0.889
C3 -0.873 -0.545 -1.081
C4 -0.005 -0.134 0.114
C5 -0.334 -0.966 1.344
C6 0.193 -0.397 2.630
O7 0.759 0.666 2.726
C8 1.489 -0.253 -0.233
C9 1.908 0.887 -1.131
C10 2.329 2.157 -0.439
O11 1.882 0.790 -2.340
H12 -3.121 -2.141 -0.932
H13 -4.335 -0.769 -0.690
H14 -2.543 0.860 -0.785
H15 -0.771 -1.621 -1.248
H16 -0.491 -0.048 -1.975
H17 -0.221 0.910 0.360
H18 0.047 -1.988 1.243
H19 -1.418 -1.069 1.466
H20 0.021 -1.016 3.528
H21 2.079 -0.219 0.684
H22 1.671 -1.197 -0.748
H23 3.343 2.019 -0.060
H24 2.320 2.989 -1.137
H25 1.696 2.360 0.424

SMILES: C=CC[C@@H](CC=O)CC(C)=O